Computed reaction enthalpies from bond strengths (gas phase, 298.15 K, bond dissociation enthalpies in kJ/mol, ±1.8 kJ/mol):

O=C=C(Cl)CCF + [H][H] -> Cl + O=C=CCCF; broken Cl-C in O=C=C(Cl)CCF 327.2, H-H in [H][H] 435.4; formed Cl-H in Cl 431.1, C-H in O=C=CCCF 425.8; ΔH 762.6 - 856.9 = -94.3 kJ/mol